**Conformers, computed (gas phase, atoms numbered as in the SMILES, hydrogens last, ±0.4 kJ/mol)**

CP(C)[C@@]1(N)C[C@@H](F)CCC[C@@H]1C(F)F:

conformer	shape	energy above the lowest (kJ/mol)
1	C1-P2-C4-N5 -57°; P2-C4-N5-H22 61°; C11-C12-C13-F14 41°	0.0
2	C1-P2-C4-N5 -75°; P2-C4-N5-H22 68°; C11-C12-C13-F14 42°	5.3
3	C1-P2-C4-N5 -66°; P2-C4-N5-H22 -81°; C11-C12-C13-F14 -61°	6.2
4	C1-P2-C4-N5 40°; P2-C4-N5-H22 171°; C11-C12-C13-F14 -74°	6.5
5	C1-P2-C4-N5 64°; P2-C4-N5-H22 167°; C11-C12-C13-F14 -73°	7.9

CP(C)[C@@]1(N)C[C@@H](F)CCC[C@H]1C(F)F:

conformer	shape	energy above the lowest (kJ/mol)
1	C1-P2-C4-N5 -74°; P2-C4-N5-H22 -58°; C11-C12-C13-F14 -57°	0.0
2	C1-P2-C4-N5 56°; P2-C4-N5-H22 -59°; C11-C12-C13-F14 50°	12.5
3	C1-P2-C4-N5 35°; P2-C4-N5-H22 56°; C11-C12-C13-F14 58°	14.5
4	C1-P2-C4-N5 -70°; P2-C4-N5-H22 64°; C11-C12-C13-F14 -71°	14.8
5	C1-P2-C4-N5 36°; P2-C4-N5-H22 -55°; C11-C12-C13-F14 -69°	15.7

CP(C)[C@@]1(N)C[C@H](F)CCC[C@@H]1C(F)F:

conformer	shape	energy above the lowest (kJ/mol)
1	C1-P2-C4-N5 -57°; P2-C4-N5-H22 -53°; C11-C12-C13-F14 -54°	0.0
2	C1-P2-C4-N5 -55°; P2-C4-N5-H22 83°; C11-C12-C13-F14 -43°	1.0
3	C1-P2-C4-N5 -56°; P2-C4-N5-H22 -48°; C11-C12-C13-F14 176°	2.8
4	C1-P2-C4-N5 55°; P2-C4-N5-H22 -54°; C11-C12-C13-F14 -44°	8.7
5	C1-P2-C4-N5 76°; P2-C4-N5-H22 62°; C11-C12-C13-F14 74°	9.3

CP(C)[C@@]1(N)C[C@H](F)CCC[C@H]1C(F)F:

conformer	shape	energy above the lowest (kJ/mol)
1	C1-P2-C4-N5 -63°; P2-C4-N5-H22 167°; C11-C12-C13-F14 -176°	0.0
2	C1-P2-C4-N5 -71°; P2-C4-N5-H22 175°; C11-C12-C13-F14 -174°	5.2
3	C1-P2-C4-N5 162°; P2-C4-N5-H22 162°; C11-C12-C13-F14 46°	9.4
4	C1-P2-C4-N5 -174°; P2-C4-N5-H22 175°; C11-C12-C13-F14 59°	12.3
5	C1-P2-C4-N5 -69°; P2-C4-N5-H22 -42°; C11-C12-C13-F14 53°	13.4

CP(C)C1(N)C[C@@H]2CCCC[C@H]2C1:

conformer	shape	energy above the lowest (kJ/mol)
1	C1-P2-C4-N5 -46°; P2-C4-N5-H20 66°; C6 on C7 equatorial; C13 on C12 equatorial	0.0
2	C1-P2-C4-N5 76°; P2-C4-N5-H20 -60°; C6 on C7 equatorial; C13 on C12 equatorial	1.0
3	C1-P2-C4-N5 77°; P2-C4-N5-H20 -70°; C6 on C7 equatorial; C13 on C12 equatorial	10.9
4	C1-P2-C4-N5 55°; P2-C4-N5-H20 65°	25.2
5	C1-P2-C4-N5 -45°; P2-C4-N5-H20 -68°	28.6

CP(C)[C@]1(N)C[C@H]2CCCC[C@H]2C1:

conformer	shape	energy above the lowest (kJ/mol)
1	C1-P2-C4-N5 -45°; P2-C4-N5-H20 -56°; C6 on C7 equatorial; C13 on C12 axial	0.0
2	C1-P2-C4-N5 -178°; P2-C4-N5-H20 -53°; C6 on C7 axial; C13 on C12 equatorial	1.3
3	C1-P2-C4-N5 168°; P2-C4-N5-H20 -68°; C6 on C7 axial; C13 on C12 equatorial	1.6
4	C1-P2-C4-N5 46°; P2-C4-N5-H20 170°; C6 on C7 axial; C13 on C12 equatorial	3.5
5	C1-P2-C4-N5 -74°; P2-C4-N5-H20 -180°; C6 on C7 axial; C13 on C12 equatorial	4.6